Conformers, calculated (gas phase, atoms numbered as in the SMILES, hydrogens last, from a machine-learned potential, ±0.004 eV):

CP(C)[C@@H]1CC[C@@H]2N[C@@H]2[C@H]1CNc1cc(C=O)ccc1Br

conformer  shape                                                                                                   relative energy (eV)
1          C1-P2-C4-C5 34°; C9-C10-C11-N12 62°; C10-C11-N12-C13 92°; C11-N12-C13-C14 29°; C14-C15-C16-O17 0°       0.000
2          C1-P2-C4-C5 39°; C9-C10-C11-N12 -67°; C10-C11-N12-C13 -178°; C11-N12-C13-C14 -15°; C14-C15-C16-O17 -1°  0.017
3          C1-P2-C4-C5 73°; C9-C10-C11-N12 60°; C10-C11-N12-C13 98°; C11-N12-C13-C14 21°; C14-C15-C16-O17 -1°      0.089
4          C1-P2-C4-C5 -173°; C9-C10-C11-N12 -74°; C10-C11-N12-C13 167°; C11-N12-C13-C14 16°; C14-C15-C16-O17 0°   0.105
5          C1-P2-C4-C5 39°; C9-C10-C11-N12 61°; C10-C11-N12-C13 -179°; C11-N12-C13-C14 -16°; C14-C15-C16-O17 180°  0.114

OB(O)C=C=CC(F)(F)F

conformer  shape                                                                      relative energy (eV)
1          H11-O1-B2-O3 0°; O1-B2-O3-H12 179°; O1-B2-C4-C5 178°; C5-C6-C7-F8 -3°      0.000
2          H11-O1-B2-O3 180°; O1-B2-O3-H12 -1°; O1-B2-C4-C5 177°; C5-C6-C7-F8 0°      0.078
3          H11-O1-B2-O3 -180°; O1-B2-O3-H12 -179°; O1-B2-C4-C5 -178°; C5-C6-C7-F8 0°  0.116